Distorted molecules, calculated positions (Å) and forces (kcal/mol/Å, ±0.2). Atoms in the order of the SMILES, hydrogens last

CC/C=C\C(=O)OCC#N

Energy above the relaxed shape: 202.4 kcal/mol

atom x y z Fx Fy Fz
C1 2.017 -0.343 -2.174 -75.5 -65.5 95.8
C2 0.759 0.673 -1.857 144.8 45.5 36.3
C3 -0.432 0.008 -1.773 -166.2 -56.5 68.9
C4 -1.311 -0.404 -0.613 338.7 183.5 -89.5
C5 -0.460 -0.046 0.478 7.6 -30.1 228.0
O6 0.590 0.272 1.204 -111.3 -28.7 -137.1
O7 -1.654 -0.516 1.592 33.1 -31.1 2.6
C8 -1.160 -0.723 2.957 -70.3 218.5 -163.0
C9 -1.130 0.779 3.378 -46.3 242.8 94.5
N10 -1.305 2.060 3.781 37.1 -253.1 -81.2
H11 1.950 -1.001 -3.009 -13.1 -4.6 -17.6
H12 2.768 0.314 -2.296 69.5 41.2 -3.4
H13 2.148 -1.093 -1.180 -2.4 52.4 -61.3
H14 0.862 1.403 -2.698 -14.9 -9.9 18.3
H15 1.137 1.166 -0.814 -24.8 -21.7 -59.8
H16 -0.969 -0.107 -2.661 -10.6 -13.2 -40.3
H17 -2.065 -0.918 -0.746 -170.0 -108.5 -7.5
H18 -0.240 -0.812 3.039 197.3 -65.3 6.6
H19 -1.763 -1.054 3.587 -122.6 -95.5 109.8

CP(C)/C=N\OC(=O)C[Si](C)(C)C

Energy above the relaxed shape: 127.0 kcal/mol

atom x y z Fx Fy Fz
C1 0.480 -4.094 -2.354 -79.2 45.1 -76.5
P2 -0.247 -2.382 -2.846 20.4 20.6 54.5
C3 1.356 -1.300 -2.548 -50.4 -105.6 -131.8
C4 -1.031 -1.967 -1.159 -7.2 -132.0 54.5
N5 -1.275 -0.901 -0.515 15.6 -16.3 -70.0
O6 -0.943 0.006 -1.614 -30.6 103.5 86.9
C7 -1.150 1.384 -0.935 -10.3 -115.0 29.8
O8 -0.889 2.285 -1.545 51.7 138.1 -138.4
C9 -1.580 1.666 0.410 89.4 -312.6 49.2
Si10 -0.212 1.557 1.693 2.4 84.1 0.1
C11 0.651 3.285 1.364 11.7 20.1 59.5
C12 -0.800 1.515 3.470 -119.0 9.6 -96.7
C13 0.890 0.222 1.334 110.7 3.1 46.7
H14 1.162 -4.045 -1.617 45.0 -1.7 63.3
H15 -0.457 -4.635 -2.216 13.7 -13.6 7.6
H16 0.933 -4.326 -3.302 5.5 -16.5 -5.1
H17 1.878 -1.831 -3.418 1.4 25.8 22.8
H18 1.819 -1.579 -1.720 41.5 -8.1 89.7
H19 1.063 -0.381 -2.848 -4.4 70.7 -3.8
H20 -1.242 -2.978 -0.481 9.9 56.1 -36.5
H21 -2.204 0.707 0.717 18.1 40.8 -4.3
H22 -2.138 2.367 0.494 -146.0 205.7 11.5
H23 1.082 3.381 0.362 -13.2 4.8 0.2
H24 1.558 3.460 2.060 -26.1 -14.1 -19.9
H25 -0.009 4.196 1.711 20.9 -40.4 -28.6
H26 -0.047 1.745 4.064 71.2 14.7 72.8
H27 -1.398 0.634 3.610 11.9 -20.8 15.3
H28 -1.651 2.266 3.518 29.2 -4.8 3.8
H29 1.992 0.340 1.968 -74.8 -6.6 -23.7
H30 0.481 -0.721 1.547 -6.9 -31.1 3.9
H31 1.359 0.256 0.389 -2.3 -3.4 -36.6

CS/C=C/C(=O)Cc1ccc(F)cc1

Energy above the relaxed shape: 3.8 kcal/mol

atom x y z Fx Fy Fz
C1 1.649 2.299 -4.210 0.1 -0.9 0.1
S2 0.330 2.296 -2.982 1.8 -0.5 0.1
C3 1.137 1.520 -1.666 55.3 -16.2 -10.9
C4 0.584 1.284 -0.467 2.1 -0.6 -0.3
C5 1.377 0.621 0.585 0.8 -0.8 0.2
O6 2.521 0.244 0.411 -0.3 0.0 0.5
C7 0.670 0.395 1.910 -0.4 0.2 0.0
C8 -0.411 -0.646 1.752 0.6 0.4 0.0
C9 -0.063 -1.959 1.429 -0.3 -0.2 0.1
C10 -1.036 -2.934 1.258 -0.2 0.1 0.0
C11 -2.364 -2.576 1.411 0.4 0.5 0.1
F12 -3.311 -3.514 1.247 -0.3 -0.3 0.0
C13 -2.749 -1.287 1.727 -0.1 -0.7 -0.3
C14 -1.758 -0.325 1.895 0.2 0.6 0.2
H15 1.254 2.803 -5.087 -0.4 0.4 -0.8
H16 2.512 2.846 -3.842 -0.1 0.1 0.2
H17 1.927 1.283 -4.477 -0.2 0.6 0.4
H18 2.264 1.173 -1.849 -59.4 17.8 10.9
H19 -0.437 1.569 -0.245 0.3 -0.1 -0.4
H20 0.230 1.335 2.248 0.1 -0.3 0.0
H21 1.419 0.075 2.631 0.1 0.1 0.1
H22 0.981 -2.217 1.307 0.1 0.1 0.0
H23 -0.781 -3.954 1.011 0.0 -0.1 0.0
H24 -3.796 -1.051 1.838 -0.2 0.0 0.0
H25 -2.043 0.689 2.146 0.1 -0.2 0.0

C#CCC(=N)C(=O)OC

Energy above the relaxed shape: 120.4 kcal/mol

atom x y z Fx Fy Fz
C1 -0.730 2.248 -1.785 12.7 -64.8 155.7
C2 -0.603 1.824 -0.505 -37.5 114.3 -422.1
C3 -0.585 1.560 0.753 -107.0 -137.3 108.9
C4 0.468 0.714 1.096 199.5 -18.5 43.8
N5 1.573 1.288 1.725 -53.7 -108.5 -38.9
C6 0.684 -0.694 0.384 130.8 8.9 102.8
O7 1.752 -1.347 0.538 -50.4 45.8 -22.4
O8 -0.381 -1.148 -0.022 -108.9 -66.5 -92.3
C9 -0.371 -2.503 -0.843 104.8 41.0 262.2
H10 -0.902 2.368 -2.900 10.5 -4.6 51.7
H11 -0.588 2.353 1.283 8.2 127.9 90.9
H12 -1.583 1.042 1.076 28.5 13.7 -14.1
H13 2.316 0.440 1.764 -42.9 51.4 -5.9
H14 -1.256 -2.679 -0.991 -210.0 -31.1 -56.0
H15 0.329 -2.475 -1.461 124.5 13.9 -136.4
H16 -0.024 -3.207 -0.015 -9.1 14.4 -27.7

C#CC[C@@H](O)CC(=O)OO

Energy above the relaxed shape: 23.6 kcal/mol

atom x y z Fx Fy Fz
C1 2.848 0.863 1.152 -88.6 -62.1 -98.4
C2 2.072 0.340 0.327 71.6 13.2 50.1
C3 1.391 -0.437 -0.719 -44.3 26.7 64.9
C4 0.238 0.447 -1.166 -9.5 26.9 -46.8
O5 -0.418 -0.125 -2.283 -37.7 -49.0 23.4
C6 -0.795 0.906 -0.096 75.4 -91.8 24.9
C7 -1.489 -0.281 0.536 19.4 2.9 9.5
O8 -1.740 -1.338 -0.034 -1.4 30.6 22.6
O9 -1.752 -0.041 1.882 -8.0 -35.1 -52.3
O10 -2.484 -1.213 2.331 0.4 45.4 79.4
H11 3.287 1.380 1.888 33.1 34.5 48.9
H12 2.018 -0.712 -1.489 30.1 -4.2 -41.9
H13 0.989 -1.362 -0.304 -0.1 -0.6 3.7
H14 0.651 1.373 -1.649 -2.1 -13.1 21.8
H15 -0.978 -0.882 -1.897 26.9 35.6 -23.6
H16 -0.287 1.478 0.626 8.8 17.0 25.6
H17 -1.506 1.429 -0.533 -73.4 62.2 -51.8
H18 -2.523 -1.723 1.565 -0.6 -39.0 -59.9

COc1ccc(CC(=O)C[C@@H](O)C#N)cc1

Energy above the relaxed shape: 66.3 kcal/mol

atom x y z Fx Fy Fz
C1 -0.685 3.189 -3.651 -4.2 -0.7 -3.8
O2 0.241 3.159 -2.581 -13.5 -8.1 -0.8
C3 -0.058 2.356 -1.531 158.4 88.0 22.3
C4 0.875 2.348 -0.489 29.2 16.2 4.3
C5 0.661 1.562 0.626 1.6 -1.3 4.1
C6 -0.484 0.763 0.738 3.3 -16.6 31.8
C7 -0.672 -0.115 1.948 2.0 0.1 2.7
C8 0.327 -1.249 1.974 0.4 0.0 0.8
O9 1.035 -1.456 2.939 -0.1 0.0 -0.5
C10 0.426 -2.108 0.729 -0.2 -0.6 -0.1
C11 1.056 -3.474 1.003 0.4 0.7 0.0
O12 2.368 -3.380 1.487 -0.2 0.0 0.0
C13 0.182 -4.249 1.915 -1.2 -0.9 1.1
N14 -0.535 -4.832 2.611 0.8 0.7 -0.9
C15 -1.401 0.781 -0.302 3.3 -80.8 142.0
C16 -0.981 1.572 -1.200 -243.0 -6.2 -254.0
H17 -1.660 3.549 -3.319 0.5 -0.6 -0.8
H18 -0.796 2.202 -4.103 -0.5 1.3 0.1
H19 -0.274 3.878 -4.381 0.7 -0.2 0.9
H20 1.755 2.967 -0.579 4.0 0.6 3.5
H21 1.390 1.565 1.428 -0.7 -0.1 -0.7
H22 -1.671 -0.558 1.933 0.0 0.1 -0.2
H23 -0.559 0.442 2.876 0.0 -0.4 0.3
H24 -0.562 -2.223 0.278 0.2 -0.1 0.1
H25 1.048 -1.579 0.004 0.1 0.2 0.1
H26 1.110 -4.031 0.069 0.0 -0.1 -0.3
H27 2.320 -2.818 2.272 0.0 0.0 0.0
H28 -2.297 0.177 -0.237 0.9 6.9 -10.8
H29 -1.941 1.563 -2.223 57.8 2.0 58.9

FC[C@@H]1CC[C@H]1C1CCC1

Energy above the relaxed shape: 5.9 kcal/mol

atom x y z Fx Fy Fz
F1 2.050 -1.093 -2.091 0.0 -0.2 -0.2
C2 2.202 0.120 -1.425 1.3 -0.8 1.5
C3 1.676 0.012 -0.022 11.2 -1.6 13.9
C4 2.249 -1.107 0.945 -103.8 -32.8 -91.3
C5 0.753 -1.236 1.463 16.3 5.6 5.1
C6 0.234 -0.506 0.201 12.8 -5.8 3.0
C7 -0.883 0.487 0.335 0.5 0.3 1.0
C8 -2.323 -0.033 0.558 -0.1 -0.2 1.0
C9 -2.829 1.112 -0.346 0.2 0.3 -0.4
C10 -1.402 1.215 -0.929 0.2 0.3 -0.5
H11 1.656 0.872 -1.996 -0.4 0.0 -0.2
H12 3.266 0.361 -1.435 -0.3 0.0 0.0
H13 1.800 0.983 0.467 -1.6 2.1 -1.9
H14 2.440 -2.002 0.299 5.1 15.8 16.4
H15 2.996 -0.901 1.579 61.0 18.1 52.7
H16 0.631 -0.607 2.346 -3.4 0.0 0.7
H17 0.363 -2.229 1.672 1.7 -0.3 0.0
H18 -0.003 -1.238 -0.576 -0.4 -0.2 -0.2
H19 -0.636 1.222 1.108 0.0 0.0 -0.1
H20 -2.455 -1.002 0.076 -0.1 -0.1 -0.2
H21 -2.697 -0.089 1.579 0.2 0.0 -0.6
H22 -3.078 1.996 0.240 0.0 0.1 0.2
H23 -3.645 0.900 -1.031 -0.1 -0.1 -0.1
H24 -1.007 2.205 -1.153 -0.1 -0.4 0.1
H25 -1.290 0.577 -1.808 -0.1 0.1 0.2

C[Si](C)(C)[C@@H]1C[C@@H]1C(F)F

Energy above the relaxed shape: 10.9 kcal/mol

atom x y z Fx Fy Fz
C1 2.636 -0.045 -0.241 3.7 -92.9 29.1
Si2 0.820 -0.204 -0.596 -16.1 16.3 44.9
C3 0.443 0.262 -2.297 -19.5 10.7 -17.9
C4 0.176 -1.918 -0.245 61.1 -5.0 39.1
C5 0.000 1.068 0.600 18.5 0.6 -50.4
C6 -0.369 0.799 1.973 -3.4 8.4 72.4
C7 -1.457 1.132 1.017 0.1 -14.7 -8.5
C8 -2.400 0.052 0.606 -2.2 4.9 16.1
F9 -3.559 0.158 1.356 11.1 -3.4 -9.7
F10 -2.764 0.207 -0.692 -3.4 -3.4 -3.5
H11 3.004 0.906 -0.392 19.9 47.1 -7.0
H12 3.188 -0.789 -0.892 -9.3 21.4 12.4
H13 2.870 -0.400 0.836 -9.2 17.3 -36.3
H14 0.789 1.266 -2.520 -0.3 4.7 -0.9
H15 -0.639 0.213 -2.493 7.0 2.3 2.5
H16 0.916 -0.396 -2.996 8.3 -10.8 -11.3
H17 0.880 -2.604 -0.729 -5.3 -2.2 -4.4
H18 0.265 -2.201 0.840 -5.0 9.9 -19.8
H19 -0.787 -2.111 -0.570 -42.2 -8.3 -17.4
H20 0.408 2.068 0.437 -1.4 -4.4 0.1
H21 -0.169 1.556 2.780 -2.6 -19.4 -23.2
H22 -0.336 -0.217 2.368 0.4 3.9 -5.3
H23 -1.904 2.101 1.065 -5.4 8.2 1.4
H24 -2.003 -0.963 0.750 -5.0 8.6 -2.2